Computed geometry (isolated molecules, Å, at the energy minimum)

36
C13H17N3OS2
C 1.349 4.931 1.453
H -0.760 -0.205 -3.514
S 1.362 -2.076 0.745
H 1.133 5.915 1.832
C 0.601 -0.973 -0.529
C -1.821 -0.070 -1.663
C 0.505 -1.164 -2.026
H -0.556 -3.210 2.867
H -2.392 0.818 -1.933
N -1.475 -2.444 -0.205
H 1.466 -1.004 -2.510
H -0.022 0.894 -2.369
H -0.346 1.173 0.436
H 0.160 -2.166 -2.284
C -0.507 -0.080 -2.461
C 1.335 0.367 -0.298
H -1.242 -2.814 -1.112
N 0.663 1.327 0.392
C -0.227 -1.512 1.536
S 0.090 3.769 1.325
C -0.775 -1.195 0.130
N -1.621 -0.050 -0.190
H -2.416 -0.945 -1.940
H 3.270 2.486 0.202
H 3.455 4.993 1.026
H -0.055 -0.661 2.188
O 2.470 0.489 -0.719
H -0.560 -4.162 0.667
C 1.179 2.586 0.692
C 2.539 4.423 1.028
H -1.982 -2.222 2.529
H -2.306 -4.006 0.934
C -1.067 -2.635 2.098
H -2.529 -0.194 0.239
C -1.370 -3.454 0.852
C 2.453 3.071 0.584
SMILES: O=C(Nc1cccs1)[C@]12CCCN[C@@]13NCC[C@H]3S2